Computed positions (Å), relaxed molecules. Atoms in the order of the SMILES, hydrogens last

C[S@](=O)[C@@H]1CCC=C1S:

| atom | x (Å) | y (Å) | z (Å) |
| --- | --- | --- | --- |
| C1 | -2.620 | 0.321 | 0.268 |
| S2 | -1.227 | -0.223 | 1.264 |
| O3 | -1.230 | 0.660 | 2.462 |
| C4 | 0.067 | 0.375 | 0.130 |
| C5 | 0.037 | -0.448 | -1.172 |
| C6 | 1.506 | -0.776 | -1.501 |
| C7 | 2.219 | -0.513 | -0.208 |
| C8 | 1.452 | 0.135 | 0.677 |
| S9 | 2.017 | 0.791 | 2.199 |
| H10 | -3.511 | 0.107 | 0.853 |
| H11 | -2.649 | -0.226 | -0.671 |
| H12 | -2.529 | 1.394 | 0.102 |
| H13 | -0.128 | 1.443 | 0.001 |
| H14 | -0.508 | -1.378 | -0.997 |
| H15 | -0.469 | 0.085 | -1.974 |
| H16 | 1.624 | -1.803 | -1.847 |
| H17 | 1.891 | -0.127 | -2.291 |
| H18 | 3.258 | -0.762 | -0.041 |
| H19 | 0.800 | 0.941 | 2.746 |

Double bonds: S2=O3, C7=C8

Angles: C1–S2–O3 105°, C1–S2–C4 96°, O3–S2–C4 108°, S2–C4–C5 110°, S2–C4–C8 112°, C5–C4–C8 104°, C4–C5–C6 106°, C5–C6–C7 103°, C6–C7–C8 112°, C4–C8–C7 111°, C4–C8–S9 123°, C7–C8–S9 125°

COc1cc(OC)[nH]n1:

| atom | x (Å) | y (Å) | z (Å) |
| --- | --- | --- | --- |
| C1 | 1.089 | 1.783 | -2.609 |
| O2 | 0.022 | 1.017 | -2.060 |
| C3 | 0.264 | 0.528 | -0.834 |
| C4 | -0.668 | -0.249 | -0.105 |
| C5 | 0.008 | -0.515 | 1.064 |
| O6 | -0.303 | -1.202 | 2.171 |
| C7 | -1.598 | -1.785 | 2.138 |
| N8 | 1.215 | 0.072 | 0.990 |
| N9 | 1.400 | 0.731 | -0.194 |
| H10 | 0.744 | 2.110 | -3.585 |
| H11 | 1.988 | 1.176 | -2.704 |
| H12 | 1.310 | 2.640 | -1.975 |
| H13 | -1.654 | -0.549 | -0.403 |
| H14 | -1.679 | -2.488 | 1.310 |
| H15 | -1.719 | -2.306 | 3.081 |
| H16 | -2.361 | -1.013 | 2.039 |
| H17 | 1.944 | 0.049 | 1.675 |

Aromatic bonds: C3:C4, C3:N9, C4:C5, C5:N8, N8:N9

Angles: C1–O2–C3 114°, O2–C3–C4 123°, O2–C3–N9 123°, C4–C3–N9 114°, C3–C4–C5 103°, C4–C5–O6 133°, C4–C5–N8 108°, O6–C5–N8 119°, C5–O6–C7 114°, C5–N8–N9 112°, C3–N9–N8 103°